Calculated geometry (gas phase, Å, at the energy minimum):

19
C6H10F2S
H 1.206 -0.770 -1.918
H 2.448 -0.591 0.832
C 0.582 -1.303 0.063
H -0.546 0.970 1.030
C -1.693 2.104 -0.365
C 0.475 -0.460 -1.170
H -0.460 -2.406 1.529
C -0.519 -1.796 0.638
C -0.385 1.761 0.298
H -0.021 2.648 0.814
H -1.500 -1.606 0.222
S 0.899 1.287 -0.871
F -2.558 2.590 0.565
C 1.957 -1.538 0.608
H -0.517 -0.518 -1.607
F -2.271 0.987 -0.888
H 2.577 -2.054 -0.128
H 1.924 -2.140 1.513
H -1.598 2.836 -1.164

Structure: C=C(C)CSCC(F)F